Bond dissociation enthalpy by substituent, computed (gas phase, 298.15 K, machine-learned potential, ±2 kJ/mol)

substituent,molecule,product,bond dissociation enthalpy (kJ/mol)
methyl,Cc1ncccc1C(C)C,Cc1nc[c]cc1C(C)C + [H],473.0
dimethylamino,CC(C)c1cccnc1N(C)C,CC(C)c1c[c]cnc1N(C)C + [H],475.4
methylsulfonyl,CC(C)c1cccnc1S(C)(=O)=O,CC(C)c1c[c]cnc1S(C)(=O)=O + [H],474.9
cyano,CC(C)c1cccnc1C#N,CC(C)c1c[c]cnc1C#N + [H],474.5
formyl,CC(C)c1cccnc1C=O,CC(C)c1c[c]cnc1C=O + [H],472.9
phenyl,CC(C)c1cccnc1-c1ccccc1,CC(C)c1c[c]cnc1-c1ccccc1 + [H],472.9
isopropyl,CC(C)c1cccnc1C(C)C,CC(C)c1c[c]cnc1C(C)C + [H],472.9
acetamido,CC(=O)Nc1ncccc1C(C)C,CC(=O)Nc1nc[c]cc1C(C)C + [H],475.9
tert-butyl,CC(C)c1cccnc1C(C)(C)C,CC(C)c1c[c]cnc1C(C)(C)C + [H],472.6
mercapto,CC(C)c1cccnc1S,CC(C)c1c[c]cnc1S + [H],475.7
ethynyl,C#Cc1ncccc1C(C)C,C#Cc1nc[c]cc1C(C)C + [H],473.4
benzyl,CC(C)c1cccnc1Cc1ccccc1,CC(C)c1c[c]cnc1Cc1ccccc1 + [H],472.8
nitro,CC(C)c1cccnc1[N+](=O)[O-],CC(C)c1c[c]cnc1[N+](=O)[O-] + [H],476.7
aminomethyl,CC(C)c1cccnc1CN,CC(C)c1c[c]cnc1CN + [H],472.5
hydroxymethyl,CC(C)c1cccnc1CO,CC(C)c1c[c]cnc1CO + [H],475.6
carbamoyl,CC(C)c1cccnc1C(N)=O,CC(C)c1c[c]cnc1C(N)=O + [H],473.8
methoxy,COc1ncccc1C(C)C,COc1nc[c]cc1C(C)C + [H],477.8
methoxycarbonyl,COC(=O)c1ncccc1C(C)C,COC(=O)c1nc[c]cc1C(C)C + [H],472.7
cyclopropyl,CC(C)c1cccnc1C1CC1,CC(C)c1c[c]cnc1C1CC1 + [H],474.0
amino,CC(C)c1cccnc1N,CC(C)c1c[c]cnc1N + [H],477.4
hydroxy,CC(C)c1cccnc1O,CC(C)c1c[c]cnc1O + [H],478.9
carboxy,CC(C)c1cccnc1C(=O)O,CC(C)c1c[c]cnc1C(=O)O + [H],475.5
bromo,CC(C)c1cccnc1Br,CC(C)c1c[c]cnc1Br + [H],475.5
H,CC(C)c1cccnc1,CC(C)c1c[c]cnc1 + [H],472.0
acetyl,CC(=O)c1ncccc1C(C)C,CC(=O)c1nc[c]cc1C(C)C + [H],472.6
methylthio,CSc1ncccc1C(C)C,CSc1nc[c]cc1C(C)C + [H],475.5
ethyl,CCc1ncccc1C(C)C,CCc1nc[c]cc1C(C)C + [H],472.8
vinyl,C=Cc1ncccc1C(C)C,C=Cc1nc[c]cc1C(C)C + [H],473.5
fluoro,CC(C)c1cccnc1F,CC(C)c1c[c]cnc1F + [H],478.8
acetoxy,CC(=O)Oc1ncccc1C(C)C,CC(=O)Oc1nc[c]cc1C(C)C + [H],476.5
trifluoromethyl,CC(C)c1cccnc1C(F)(F)F,CC(C)c1c[c]cnc1C(F)(F)F + [H],474.3
chloro,CC(C)c1cccnc1Cl,CC(C)c1c[c]cnc1Cl + [H],476.2

substituent,molecule,product,bond dissociation enthalpy (kJ/mol)
methylsulfonyl,CS(=O)(=O)CC(N)CF,CS(=O)(=O)[CH]C(N)CF + [H],419.3
hydroxymethyl,NC(CF)CCO,NC([CH]CO)CF + [H],423.8
carbamoyl,NC(=O)CC(N)CF,NC(=O)[CH]C(N)CF + [H],403.9
amino,NCC(N)CF,N[CH]C(N)CF + [H],384.7
H,CC(N)CF,[CH2]C(N)CF + [H],427.2
nitro,NC(CF)C[N+](=O)[O-],NC([CH][N+](=O)[O-])CF + [H],405.6
trifluoromethyl,NC(CF)CC(F)(F)F,NC([CH]C(F)(F)F)CF + [H],425.8
methyl,CCC(N)CF,C[CH]C(N)CF + [H],414.3
benzyl,NC(CF)CCc1ccccc1,NC([CH]Cc1ccccc1)CF + [H],416.3
ethynyl,C#CCC(N)CF,C#C[CH]C(N)CF + [H],375.2
methoxycarbonyl,COC(=O)CC(N)CF,COC(=O)[CH]C(N)CF + [H],399.8
methoxy,COCC(N)CF,CO[CH]C(N)CF + [H],402.8
cyclopropyl,NC(CF)CC1CC1,NC([CH]C1CC1)CF + [H],405.4
methylthio,CSCC(N)CF,CS[CH]C(N)CF + [H],389.8
isopropyl,CC(C)CC(N)CF,CC(C)[CH]C(N)CF + [H],417.5
cyano,N#CCC(N)CF,N#C[CH]C(N)CF + [H],392.2
hydroxy,NC(CO)CF,NC([CH]O)CF + [H],391.8
dimethylamino,CN(C)CC(N)CF,CN(C)[CH]C(N)CF + [H],389.0
vinyl,C=CCC(N)CF,C=C[CH]C(N)CF + [H],367.5
fluoro,NC(CF)CF,NC([CH]F)CF + [H],422.2
chloro,NC(CF)CCl,NC([CH]Cl)CF + [H],412.0
aminomethyl,NCCC(N)CF,NC[CH]C(N)CF + [H],418.3
mercapto,NC(CF)CS,NC([CH]S)CF + [H],395.0
acetyl,CC(=O)CC(N)CF,CC(=O)[CH]C(N)CF + [H],391.1
tert-butyl,CC(C)(C)CC(N)CF,CC(C)(C)[CH]C(N)CF + [H],413.3
acetoxy,CC(=O)OCC(N)CF,CC(=O)O[CH]C(N)CF + [H],417.3
phenyl,NC(CF)Cc1ccccc1,NC([CH]c1ccccc1)CF + [H],373.5
bromo,NC(CF)CBr,NC([CH]Br)CF + [H],415.8
acetamido,CC(=O)NCC(N)CF,CC(=O)N[CH]C(N)CF + [H],385.4
carboxy,NC(CF)CC(=O)O,NC([CH]C(=O)O)CF + [H],399.4
ethyl,CCCC(N)CF,CC[CH]C(N)CF + [H],415.6
formyl,NC(CF)CC=O,NC([CH]C=O)CF + [H],388.9